# Geometry and vibrations of CP(C)C[C@H](O)[C@@H](O)[N+](=O)[O-], C5H12NO4P, calculated (isolated molecules, Å, at the energy minimum)

Harmonic vibrations (cm^-1): 38, 54, 77, 85, 108, 179, 191, 194, 216, 258, 272, 293, 307, 317, 396, 463, 486, 491, 635, 672, 706, 738, 777, 794, 810, 837, 876, 909, 925, 948, 969, 1022, 1119, 1185, 1194, 1234, 1246, 1308, 1321, 1336, 1369, 1388, 1395, 1423, 1451, 1460, 1467, 1471, 1477, 1482, 1629, 3024, 3027, 3030, 3039, 3092, 3116, 3118, 3128, 3132, 3144, 3762, 3766
Zero-point energy: 114.9 kcal/mol
Entropy at 298.15 K (vibrations below 60 cm^-1 counted as 60): 481.6 J/(mol K)
Rotational constants (GHz): 2.050, 0.451, 0.417

23
CP(C)C[C@H](O)[C@@H](O)[N+](=O)[O-]
H 1.0152 0.7162 -0.9717
H 1.8514 0.9723 3.0089
H 1.9995 -0.5116 2.0454
H 0.3717 -1.3191 0.3067
O 1.5842 0.4526 -3.4136
N 0.3645 0.3662 -3.4071
O -0.9171 1.4568 -1.1123
C -0.7323 -0.7003 3.0123
O -0.3968 0.8800 -4.1989
H 0.3663 -1.3624 -2.2405
C -0.2265 -0.4529 -2.2530
H -0.5724 -0.3117 4.0171
O -1.5342 -0.7582 -2.4967
C -0.0212 0.3665 -0.9830
H -2.0345 0.0631 -2.4110
C -0.3161 -0.4704 0.2531
H -1.3342 -0.8585 0.1803
H -1.7962 -0.8990 2.8931
H -0.1790 -1.6338 2.9008
H -1.0262 1.8592 -0.2435
C 1.6151 0.5095 2.0519
H 2.1172 1.0841 1.2743
P -0.1985 0.5515 1.7872